Tautomeric equilibria, computed (gas phase, 298.15 K, from a machine-learned potential, ±0.4 kcal/mol):

tautomer A: tautomer B | ΔH (A to B) (kcal/mol) | ΔG (A to B) (kcal/mol) | B at equilibrium (%)
- O=CCN=CC(=O)O: O=CC=NC=C(O)O | 10.0 | 10.7 | <1
- O=CCN=CC(=O)O: O=CC=NCC(=O)O | -0.6 | -0.7 | 76
- O=CCN=CC(=O)O: O=C(O)C=NC=CO | 1.4 | 2.2 | 2
- C=CCC(=C)COC=CS: C=CCC(=C)COCC=S | 6.7 | 6.2 | <1